Computed isomers (gas phase, 298.15 K)

C15H18O2S (±1.2 kJ/mol)

isomer	ΔH relative to the lowest isomer listed (kJ/mol)
CC(=O)[C@H]1CC[C@H]2SCC[C@]21Oc1ccccc1	0.7
CC(=O)[C@H]1CC[C@@H]2SCC[C@]21Oc1ccccc1	31.6
CC(=O)[C@H]1CC[C@@H]2SCC[C@@]21Oc1ccccc1	0.0
CC(=O)[C@H]1CC[C@H]2SCC[C@@]21Oc1ccccc1	37.9

C14H19P (±1 kJ/mol)

isomer	ΔH relative to the lowest isomer listed (kJ/mol)
Cc1ccc(/C(=C/P(C)C)C2CC2)cc1	1.3
Cc1ccc(/C(=C\P(C)C)C2CC2)cc1	0.0

C9H9NO4 (±1 kJ/mol)

isomer	ΔH relative to the lowest isomer listed (kJ/mol)
C#CC[C@H]1C(=O)NC(=O)[C@H]1C(=O)OC	6.4
C#CC[C@H]1C(=O)NC(=O)[C@@H]1C(=O)OC	0.0

C6H12O2S3 (±2 kJ/mol)

isomer	ΔH relative to the lowest isomer listed (kJ/mol)
CC(=O)CCSSC[S@](C)=O	0.0
C=C(C)CSSCS(C)(=O)=O	2.7